A molecule relaxed and distorted: calculated positions (Å); atoms in the order of the SMILES, hydrogens last

## CO[P@](=O)(O)OCCC#N

Relaxed:
18
positions
C 0.813 0.437 -3.195
O 1.096 0.555 -1.792
P 0.046 -0.021 -0.786
O -0.310 -1.430 -0.901
O -1.147 0.995 -0.960
O 0.749 0.352 0.585
C 0.755 -0.591 1.653
C -0.243 -0.153 2.722
C -1.573 -0.005 2.136
N -2.578 0.141 1.584
H -0.047 1.052 -3.452
H 0.623 -0.603 -3.451
H 1.695 0.795 -3.713
H -1.923 0.732 -0.446
H 0.511 -1.580 1.273
H 1.757 -0.593 2.074
H -0.275 -0.888 3.525
H 0.053 0.806 3.142

1.145 eV higher:
18
positions
C 0.794 0.450 -3.188
O 1.067 0.488 -1.811
P 0.057 -0.045 -0.717
O -0.321 -1.448 -0.873
O -1.093 0.942 -0.938
O 0.666 0.314 0.604
C 0.717 -0.583 1.674
C -0.239 -0.151 2.801
C -1.524 0.020 2.199
N -2.653 0.046 1.630
H -0.058 1.046 -3.469
H 0.566 -0.586 -3.441
H 1.725 0.815 -3.687
H -1.952 0.776 -0.465
H 0.420 -1.559 1.285
H 1.767 -0.594 2.065
H -0.228 -0.922 3.531
H 0.025 0.792 3.118